# Conformers, computed (gas phase, atoms numbered as in the SMILES, hydrogens last, machine-learned potential, ±0.4 kJ/mol)

## CC(=O)[C@]1(C#Cc2cnccn2)CC[C@@H]2CCN[C@H]21

{"conformer": "1", "shape": "C1-C2-C4-C5 -45°", "delta_e_kj_per_mol": 0.0}
{"conformer": "2", "shape": "C1-C2-C4-C5 -45°", "delta_e_kj_per_mol": 1.0}
{"conformer": "3", "shape": "C1-C2-C4-C5 -43°", "delta_e_kj_per_mol": 2.1}
{"conformer": "4", "shape": "C1-C2-C4-C5 -43°", "delta_e_kj_per_mol": 2.4}
{"conformer": "5", "shape": "C1-C2-C4-C5 -156°", "delta_e_kj_per_mol": 10.8}

## CC(=O)[C@]1(C#Cc2cnccn2)CC[C@@H]2CCN[C@@H]21

{"conformer": "1", "shape": "C1-C2-C4-C5 -41°", "delta_e_kj_per_mol": 0.0}
{"conformer": "2", "shape": "C1-C2-C4-C5 -62°", "delta_e_kj_per_mol": 1.6}
{"conformer": "3", "shape": "C1-C2-C4-C5 -28°; hydrogen bond N18-H···O3 2.23 Å", "delta_e_kj_per_mol": 1.9}
{"conformer": "4", "shape": "C1-C2-C4-C5 -56°", "delta_e_kj_per_mol": 2.0}
{"conformer": "5", "shape": "C1-C2-C4-C5 -40°", "delta_e_kj_per_mol": 5.7}

## CC(=O)N(c1ccncc1)C(C)C

{"conformer": "1", "shape": "C1-C2-N4-C5 12°; C2-N4-C5-C6 -104°; C2-N4-C11-C12 146°", "delta_e_kj_per_mol": 0.0}
{"conformer": "2", "shape": "C1-C2-N4-C5 -11°; C2-N4-C5-C6 -54°; C2-N4-C11-C12 -60°", "delta_e_kj_per_mol": 4.7}
{"conformer": "3", "shape": "C1-C2-N4-C5 176°; C2-N4-C5-C6 -74°; C2-N4-C11-C12 103°", "delta_e_kj_per_mol": 12.1}

## C#C[C@H]1CCCN1CCCc1nnns1

{"conformer": "1", "shape": "C6-N7-C8-C9 -166°; N7-C8-C9-C10 61°; C8-C9-C10-C11 -73°; C9-C10-C11-N12 -53°", "delta_e_kj_per_mol": 0.0}
{"conformer": "2", "shape": "C6-N7-C8-C9 -67°; N7-C8-C9-C10 -47°; C8-C9-C10-C11 -53°; C9-C10-C11-N12 -93°", "delta_e_kj_per_mol": 0.1}
{"conformer": "3", "shape": "C6-N7-C8-C9 -76°; N7-C8-C9-C10 -60°; C8-C9-C10-C11 72°; C9-C10-C11-N12 53°", "delta_e_kj_per_mol": 1.0}
{"conformer": "4", "shape": "C6-N7-C8-C9 -81°; N7-C8-C9-C10 -69°; C8-C9-C10-C11 60°; C9-C10-C11-N12 -113°", "delta_e_kj_per_mol": 3.0}
{"conformer": "5", "shape": "C6-N7-C8-C9 167°; N7-C8-C9-C10 -46°; C8-C9-C10-C11 -54°; C9-C10-C11-N12 -90°", "delta_e_kj_per_mol": 3.8}

## CN[C@H](O)[C@H]1[C@H](OCc2ccncc2)CC[C@@H]1Nc1ccco1

{"conformer": "1", "shape": "C1-N2-C3-O4 -80°; N2-C3-O4-H29 -32°; N2-C3-C5-C6 176°; C5-C6-O7-C8 76°; C6-O7-C8-C9 175°", "delta_e_kj_per_mol": 0.0}
{"conformer": "2", "shape": "C1-N2-C3-O4 -66°; N2-C3-O4-H29 74°; N2-C3-C5-C6 68°; C5-C6-O7-C8 72°; C6-O7-C8-C9 70°", "delta_e_kj_per_mol": 1.1}
{"conformer": "3", "shape": "C1-N2-C3-O4 -81°; N2-C3-O4-H29 -31°; N2-C3-C5-C6 178°; C5-C6-O7-C8 78°; C6-O7-C8-C9 180°", "delta_e_kj_per_mol": 1.5}
{"conformer": "4", "shape": "C1-N2-C3-O4 -81°; N2-C3-O4-H29 -31°; N2-C3-C5-C6 177°; C5-C6-O7-C8 77°; C6-O7-C8-C9 178°", "delta_e_kj_per_mol": 1.6}
{"conformer": "5", "shape": "C1-N2-C3-O4 -159°; N2-C3-O4-H29 40°; N2-C3-C5-C6 65°; C5-C6-O7-C8 177°; C6-O7-C8-C9 -165°", "delta_e_kj_per_mol": 13.6}

## CN[C@H](O)[C@@H]1[C@H](Nc2ccco2)CC[C@@H]1OCc1ccncc1

{"conformer": "1", "shape": "C1-N2-C3-O4 -165°; N2-C3-O4-H29 -69°; N2-C3-C5-C6 -173°; C5-C6-N7-C8 167°; C6-N7-C8-C9 11°; hydrogen bond O4-H···O16 1.87 Å; hydrogen bond N7-H···O4 2.03 Å", "delta_e_kj_per_mol": 0.0}
{"conformer": "2", "shape": "C1-N2-C3-O4 -169°; N2-C3-O4-H29 -70°; N2-C3-C5-C6 -177°; C5-C6-N7-C8 172°; C6-N7-C8-C9 -14°; hydrogen bond O4-H···O16 1.86 Å; hydrogen bond N7-H···O4 2.11 Å", "delta_e_kj_per_mol": 0.4}
{"conformer": "3", "shape": "C1-N2-C3-O4 -60°; N2-C3-O4-H29 -173°; N2-C3-C5-C6 -57°; C5-C6-N7-C8 -178°; C6-N7-C8-C9 140°; hydrogen bond O4-H···O16 1.86 Å; hydrogen bond N7-H···N2 2.04 Å", "delta_e_kj_per_mol": 4.6}
{"conformer": "4", "shape": "C1-N2-C3-O4 -65°; N2-C3-O4-H29 -74°; N2-C3-C5-C6 -174°; C5-C6-N7-C8 157°; C6-N7-C8-C9 -150°; hydrogen bond O4-H···O16 1.91 Å; hydrogen bond N7-H···O4 1.96 Å", "delta_e_kj_per_mol": 7.3}
{"conformer": "5", "shape": "C1-N2-C3-O4 -62°; N2-C3-O4-H29 78°; N2-C3-C5-C6 -167°; C5-C6-N7-C8 80°; C6-N7-C8-C9 -16°; hydrogen bond N2-H···O16 2.12 Å", "delta_e_kj_per_mol": 11.9}